Isomers (calculated, isolated molecules, 298.15 K)

**C5H6N2O2 (±0.19 kcal/mol)**

isomer	enthalpy above the lowest of these (kcal/mol)
CC(=O)O[N@@]1C[C@@H]1C#N	0.8
CC(=O)O[N@@]1C[C@H]1C#N	0.0

**C9H8O2 (±0.2 kcal/mol)**

isomer	enthalpy above the lowest of these (kcal/mol)
O=C/C=C\c1cccc(O)c1	4.1
O=C/C=C/c1cccc(O)c1	0.0

**C10H17NO (±0.5 kcal/mol)**

isomer	enthalpy above the lowest of these (kcal/mol)
C=CCN(C)C(=O)CC1CCC1	39.1
CC(C)c1cc(C(C)(C)C)no1	30.8
CC(=O)CC1=CCC[C@@H]1N(C)C	30.3
CN(C)c1ccc(C(C)(C)C)o1	26.5
CC(=O)NC1=C[C@@H](C(C)(C)C)C1	23.7
C1C[C@@H]2C[C@@H]3CNC[C@@H]3[C@H]2CO1	20.6
C1C[C@@H]2C[C@@H]3CNC[C@@H]3C[C@@H]2O1	19.8
CC(=O)N[C@@H]1CC[C@H](C2CC2)C1	17.1
CC(=O)N[C@@H]1CCC[C@H]2CC[C@H]21	10.1
O=C[C@@H]1CN[C@H]2CCCC[C@@H]2C1	9.3
NC(=O)[C@@H]1CCCC[C@H]1C1CC1	7.6
CC(C)(C)C1=CCC[C@@H]1C(N)=O	0.0